**Computed vibrations of CCOc1cnc[nH]1, C5H8N2O (gas phase, harmonic)**

Harmonic vibrations (cm^-1): 75, 95, 159, 249, 313, 356, 458, 479, 668, 675, 724, 782, 802, 831, 909, 943, 1036, 1090, 1105, 1130, 1149, 1192, 1273, 1287, 1309, 1394, 1408, 1434, 1474, 1494, 1510, 1533, 1535, 1638, 3025, 3054, 3068, 3136, 3141, 3265, 3276, 3679
Zero-point energy: 3.605 eV
Entropy at 298.15 K (vibrations below 60 cm^-1 counted as 60): 361.2 J/(mol K)
Rotational constants (GHz): 7.379, 1.161, 1.016